# Conformers of O=C(Oc1cnco1)[C@@]12NC[C@@H]3CSCC[C@@H]3[C@H]1CCCS2, calculated (gas phase, atoms numbered as in the SMILES, hydrogens last, ±0.1 kcal/mol)

{"conformer": "1", "shape": "O1-C2-O3-C4 3°; C2-O3-C4-C5 -106°; O1-C2-C9-N10 20°; C2 on C9 axial; S22 on C9 equatorial; C13 on C12 axial; C16 on C17 equatorial; C19 on C18 equatorial; C2 on C9 axial; N10 on C9 equatorial; C17 on C18 equatorial; C11 on C12 equatorial; C18 on C17 axial", "energy_above_the_lowest_kcal_per_mol": 0.00}
{"conformer": "2", "shape": "O1-C2-O3-C4 -3°; C2-O3-C4-C5 1°; O1-C2-C9-N10 -147°", "energy_above_the_lowest_kcal_per_mol": 1.47}
{"conformer": "3", "shape": "O1-C2-O3-C4 -2°; C2-O3-C4-C5 -104°; O1-C2-C9-N10 -140°", "energy_above_the_lowest_kcal_per_mol": 1.75}
{"conformer": "4", "shape": "O1-C2-O3-C4 -1°; C2-O3-C4-C5 -104°; O1-C2-C9-N10 -147°", "energy_above_the_lowest_kcal_per_mol": 1.84}